Geometry, calculated (isolated molecules, Å, at the energy minimum)

20
C7H11NS
H 2.6092 -1.0608 -3.2820
H -1.2240 -0.8345 -1.0499
C -0.1465 -0.9440 1.0555
H -1.2962 1.3982 3.1556
H -1.1040 -0.3339 3.4423
C 1.1193 -0.0807 -2.1543
H -0.0490 -1.6707 1.8595
H 1.2123 -2.0570 -2.8710
H -0.4171 2.3898 1.4360
C 0.7767 0.7030 -1.2963
C 0.3647 1.6787 -0.3486
H 0.4641 2.7098 -0.6575
S -1.5331 -1.5662 0.0274
H 0.7534 -0.9550 0.4521
H 1.0790 -0.8265 -4.1266
N -0.3306 0.3535 1.6354
H -2.3363 0.2384 2.3029
C -0.1407 1.4953 0.8934
C 1.5271 -1.0555 -3.1610
C -1.3286 0.4178 2.6871
SMILES: CC#C/C=C\N(C)CS

24
C7H13N3Si
H 0.2038 3.2356 -0.9937
H 0.8713 -0.6387 -2.6111
H 1.3247 2.3579 -2.0423
C 0.2865 2.4212 -1.7144
H -0.3169 2.6877 -2.5830
H -0.8061 -0.3746 -3.0935
H -0.5967 -3.4084 2.2490
N 0.7740 0.5284 0.3579
N 1.8542 -1.5148 3.1887
H 2.4910 0.2377 2.3743
N 0.9988 -2.5423 3.1682
C 0.7966 -0.5126 1.2557
H -2.4382 0.0352 0.0296
C 1.7579 -0.5562 2.2848
C -0.1514 -0.5631 -2.2408
C -2.0611 0.9604 -0.4058
C -0.0879 -1.5804 1.2399
C 0.0680 -2.5554 2.2193
H -2.1511 1.7431 0.3479
H -0.4253 -1.5324 -1.8243
H -0.8747 -1.6701 0.5055
H 1.4980 1.2103 0.5226
H -2.7145 1.2202 -1.2406
Si -0.3007 0.8113 -0.9938
SMILES: C[Si](C)(C)Nc1ccnnc1

18
C7H6F3NO
F -3.5145 -1.2722 -0.2313
C -0.2703 0.3450 -2.2341
H 0.6670 0.7602 -2.5675
F -2.3949 -1.6559 -2.0259
H 1.9326 -0.7773 2.8161
C 1.6801 0.1678 2.3322
F -3.1372 0.3194 -1.6261
O -1.5144 -0.4995 -0.3345
C -0.3865 0.0411 -0.9399
H 1.3374 0.8379 3.1225
N 3.8464 1.1703 1.2599
C 0.5839 -0.0444 1.3264
C -2.6183 -0.7679 -1.0596
H -0.3333 -0.4596 1.7204
C 0.6821 0.2451 0.0269
H 1.5953 0.6616 -0.3784
C 2.8982 0.7273 1.7502
H -1.0537 0.2012 -2.9573
SMILES: C=C(/C=C/CC#N)OC(F)(F)F

18
C7H6F3NO
C -1.7849 0.2826 -0.9538
C 1.0980 1.5960 1.3932
H 0.5426 -2.3257 -0.7207
C 0.1438 -1.3424 -0.5133
C 2.1501 -0.9957 0.8525
H -2.0413 0.4914 0.0836
F 0.3490 2.6821 1.4475
O 0.4414 0.7031 0.6222
H 2.4611 -1.9892 0.5735
F 1.2911 1.1568 2.6337
N -3.9933 0.2027 -2.3597
C -1.0258 -1.0185 -1.0797
C -3.0213 0.2480 -1.7362
H 2.7879 -0.4237 1.5034
C 0.9901 -0.5487 0.3650
F 2.2845 1.9280 0.8926
H -1.1848 1.1233 -1.2988
H -1.4882 -1.7699 -1.7051
SMILES: C=C(/C=C\CC#N)OC(F)(F)F

21
C7H13P
H 0.3696 -3.0701 1.6772
H -2.0195 -2.0121 2.0446
C -0.9803 2.2568 -0.5124
H 2.5067 0.9052 -0.9651
C 1.6440 1.5520 -1.1203
H -2.4195 -0.3805 0.0946
H -1.8813 2.1255 0.0847
H 1.8186 -1.1808 0.2592
C 0.7901 -1.5299 0.1656
P 0.3889 1.2519 0.1898
H -0.2793 -0.4397 -1.4237
H -0.7068 3.3108 -0.4778
C -1.2537 -1.6518 1.3726
H -1.1933 1.9815 -1.5475
H 1.9873 2.5845 -1.0608
H 1.2388 1.3710 -2.1179
H 0.6449 -1.4703 2.3495
C -1.4619 -0.8043 0.3622
C -0.1788 -0.4368 -0.3342
H 0.7828 -2.3558 -0.5465
C 0.2029 -2.0070 1.5062
SMILES: CP(C)[C@@H]1C=CCC1